Calculated conformers (gas phase, atoms numbered as in the SMILES, hydrogens last, ±0.004 eV):

CCC/C=N/CN

conformer: shape | relative energy (eV)
1: C1-C2-C3-C4 -180°; C2-C3-C4-N5 0°; C4-N5-C6-N7 126°; N5-C6-N7-H18 -61° | 0.000
2: C1-C2-C3-C4 -179°; C2-C3-C4-N5 -117°; C4-N5-C6-N7 -124°; N5-C6-N7-H18 -57° | 0.005

CCC/C=N\CN

1: C1-C2-C3-C4 -68°; C2-C3-C4-N5 115°; C4-N5-C6-N7 -179°; N5-C6-N7-H18 -58° | 0.000
2: C1-C2-C3-C4 67°; C2-C3-C4-N5 -126°; C4-N5-C6-N7 -178°; N5-C6-N7-H18 58° | 0.001
3: C1-C2-C3-C4 -177°; C2-C3-C4-N5 -102°; C4-N5-C6-N7 176°; N5-C6-N7-H18 57° | 0.010
4: C1-C2-C3-C4 178°; C2-C3-C4-N5 84°; C4-N5-C6-N7 152°; N5-C6-N7-H18 -61° | 0.021
5: C1-C2-C3-C4 61°; C2-C3-C4-N5 94°; C4-N5-C6-N7 -175°; N5-C6-N7-H18 59° | 0.037

O=C(O)C/C(O)=C\c1ccc([N+](=O)[O-])cc1

1: O1-C2-O3-H17 -1°; O1-C2-C4-C5 -35°; C2-C4-C5-O6 44°; C4-C5-O6-H20 -24°; C5-C7-C8-C9 139°; hydrogen bond O6-H···O1 1.84 Å | 0.000
2: O1-C2-O3-H17 0°; O1-C2-C4-C5 -51°; C2-C4-C5-O6 59°; C4-C5-O6-H20 -28°; C5-C7-C8-C9 44°; hydrogen bond O6-H···O1 1.98 Å | 0.008
3: O1-C2-O3-H17 1°; O1-C2-C4-C5 30°; C2-C4-C5-O6 78°; C4-C5-O6-H20 -175°; C5-C7-C8-C9 44° | 0.044
4: O1-C2-O3-H17 -2°; O1-C2-C4-C5 108°; C2-C4-C5-O6 73°; C4-C5-O6-H20 -22°; C5-C7-C8-C9 -141° | 0.056

NCOc1nsc2c1CC[C@@](N)(Cl)C2

1: H15-N1-C2-O3 -58°; N1-C2-O3-C4 -72°; C2-O3-C4-N5 1°; C10-C11-N12-H23 179° | 0.000
2: H15-N1-C2-O3 -65°; N1-C2-O3-C4 72°; C2-O3-C4-N5 -2°; C10-C11-N12-H23 179° | 0.016
3: H15-N1-C2-O3 61°; N1-C2-O3-C4 -179°; C2-O3-C4-N5 -1°; C10-C11-N12-H23 180° | 0.066
4: H15-N1-C2-O3 61°; N1-C2-O3-C4 -178°; C2-O3-C4-N5 -1°; C10-C11-N12-H23 179° | 0.084

O=C(Cc1ccco1)CC(F)(F)F

1: O1-C2-C3-C4 133°; C2-C3-C4-C5 116°; O1-C2-C9-C10 108°; C2-C9-C10-F11 65° | 0.000
2: O1-C2-C3-C4 115°; C2-C3-C4-C5 -89°; O1-C2-C9-C10 96°; C2-C9-C10-F11 62° | 0.025
3: O1-C2-C3-C4 119°; C2-C3-C4-C5 -94°; O1-C2-C9-C10 104°; C2-C9-C10-F11 65° | 0.026
4: O1-C2-C3-C4 110°; C2-C3-C4-C5 -96°; O1-C2-C9-C10 93°; C2-C9-C10-F11 -60° | 0.028
5: O1-C2-C3-C4 -139°; C2-C3-C4-C5 90°; O1-C2-C9-C10 -6°; C2-C9-C10-F11 62° | 0.031

COC(=O)c1nc(C(=O)O)c[nH]1

1: C1-O2-C3-O4 0°; O2-C3-C5-N6 0°; N6-C7-C8-O9 -180°; C7-C8-O10-H16 0°; hydrogen bond O10-H···N6 2.11 Å | 0.000
2: C1-O2-C3-O4 0°; O2-C3-C5-N6 180°; N6-C7-C8-O9 -180°; C7-C8-O10-H16 0°; hydrogen bond O10-H···N6 2.11 Å | 0.079
3: C1-O2-C3-O4 0°; O2-C3-C5-N6 0°; N6-C7-C8-O9 180°; C7-C8-O10-H16 180° | 0.079
4: C1-O2-C3-O4 0°; O2-C3-C5-N6 0°; N6-C7-C8-O9 0°; C7-C8-O10-H16 -180° | 0.111
5: C1-O2-C3-O4 0°; O2-C3-C5-N6 -180°; N6-C7-C8-O9 -179°; C7-C8-O10-H16 180° | 0.171